Deprotonation enthalpies (computed, isolated molecules, 298.15 K, ±0.02 eV)

CC(=O)CC1OC1OC(C)=O:

ion formed: atom; deprotonation enthalpy (eV)
- [CH2-]C(=O)CC1OC1OC(C)=O: C; 15.471
- [CH2-]C(=O)OC1OC1CC(C)=O: C; 15.544

CC(=O)C1CCN(CN)C(=O)C1:

- CC(=O)[C-]1CCN(CN)C(=O)C1: C; 15.485
- [CH2-]C(=O)C1CCN(CN)C(=O)C1: C; 15.508
- CC(=O)C1[CH-]C(=O)N(CN)CC1: C; 15.754
- CC(=O)C1CCN(C[NH-])C(=O)C1: N; 16.402

C=CC(N)SC=CC(C)=O:

- C=CC(N)SC=CC([CH2-])=O: C; 15.515